# Bond strengths, computed (isolated molecules, 298.15 K, from a machine-learned potential, ±0.02 eV)

## CCN1CCN(C(=O)O)CC1

{"bond": "O-H", "radicals_formed": "CCN1CCN(C([O])=O)CC1 + hydrogen atom ([H])", "bond_dissociation_enthalpy_ev": 4.683}
{"bond": "C-O", "radicals_formed": "CCN1CCN([C]=O)CC1 + hydroxyl radical ([OH])", "bond_dissociation_enthalpy_ev": 4.675}
{"bond": "C-H", "radicals_formed": "[CH2]CN1CCN(C(=O)O)CC1 + hydrogen atom ([H])", "bond_dissociation_enthalpy_ev": 4.383}
{"bond": "C-N", "radicals_formed": "CCN1CC[N]CC1 + O=[C]O", "bond_dissociation_enthalpy_ev": 4.233}
{"bond": "C-H", "radicals_formed": "CCN1C[CH]N(C(=O)O)CC1 + hydrogen atom ([H])", "bond_dissociation_enthalpy_ev": 4.096}
{"bond": "C-H", "radicals_formed": "CCN1[CH]CN(C(=O)O)CC1 + hydrogen atom ([H])", "bond_dissociation_enthalpy_ev": 4.040}
{"bond": "C-H", "radicals_formed": "C[CH]N1CCN(C(=O)O)CC1 + hydrogen atom ([H])", "bond_dissociation_enthalpy_ev": 4.020}
{"bond": "C-C", "radicals_formed": "methyl radical ([CH3]) + [CH2]N1CCN(C(=O)O)CC1", "bond_dissociation_enthalpy_ev": 3.562}
{"bond": "C-N", "radicals_formed": "ethyl radical ([CH2]C) + O=C(O)N1CC[N]CC1", "bond_dissociation_enthalpy_ev": 3.507}

## CCN1CCN(C(C)=O)CC1

{"bond": "C-H", "radicals_formed": "[CH2]CN1CCN(C(C)=O)CC1 + hydrogen atom ([H])", "bond_dissociation_enthalpy_ev": 4.383}
{"bond": "C-H", "radicals_formed": "[CH2]C(=O)N1CCN(CC)CC1 + hydrogen atom ([H])", "bond_dissociation_enthalpy_ev": 4.301}
{"bond": "C-H", "radicals_formed": "CCN1C[CH]N(C(C)=O)CC1 + hydrogen atom ([H])", "bond_dissociation_enthalpy_ev": 4.035}
{"bond": "C-H", "radicals_formed": "CCN1[CH]CN(C(C)=O)CC1 + hydrogen atom ([H])", "bond_dissociation_enthalpy_ev": 4.024}
{"bond": "C-H", "radicals_formed": "C[CH]N1CCN(C(C)=O)CC1 + hydrogen atom ([H])", "bond_dissociation_enthalpy_ev": 4.018}
{"bond": "C-N", "radicals_formed": "CCN1CC[N]CC1 + acetyl radical (C[C]=O)", "bond_dissociation_enthalpy_ev": 3.966}
{"bond": "C-C", "radicals_formed": "CCN1CCN([C]=O)CC1 + methyl radical ([CH3])", "bond_dissociation_enthalpy_ev": 3.732}
{"bond": "C-C", "radicals_formed": "methyl radical ([CH3]) + [CH2]N1CCN(C(C)=O)CC1", "bond_dissociation_enthalpy_ev": 3.598}
{"bond": "C-N", "radicals_formed": "ethyl radical ([CH2]C) + CC(=O)N1CC[N]CC1", "bond_dissociation_enthalpy_ev": 3.503}

## CCN1CCN(C(F)(F)F)CC1

{"bond": "C-F", "radicals_formed": "CCN1CCN([C](F)F)CC1 + fluorine atom ([F])", "bond_dissociation_enthalpy_ev": 5.429}
{"bond": "C-H", "radicals_formed": "[CH2]CN1CCN(C(F)(F)F)CC1 + hydrogen atom ([H])", "bond_dissociation_enthalpy_ev": 4.386}
{"bond": "C-N", "radicals_formed": "CCN1CC[N]CC1 + F[C](F)F", "bond_dissociation_enthalpy_ev": 4.234}
{"bond": "C-H", "radicals_formed": "CCN1C[CH]N(C(F)(F)F)CC1 + hydrogen atom ([H])", "bond_dissociation_enthalpy_ev": 4.180}
{"bond": "C-H", "radicals_formed": "CCN1[CH]CN(C(F)(F)F)CC1 + hydrogen atom ([H])", "bond_dissociation_enthalpy_ev": 4.050}
{"bond": "C-H", "radicals_formed": "C[CH]N1CCN(C(F)(F)F)CC1 + hydrogen atom ([H])", "bond_dissociation_enthalpy_ev": 4.021}
{"bond": "C-C", "radicals_formed": "methyl radical ([CH3]) + [CH2]N1CCN(C(F)(F)F)CC1", "bond_dissociation_enthalpy_ev": 3.567}
{"bond": "C-N", "radicals_formed": "ethyl radical ([CH2]C) + FC(F)(F)N1CC[N]CC1", "bond_dissociation_enthalpy_ev": 3.537}

## CCN1CCN(C(N)=O)CC1

{"bond": "N-H", "radicals_formed": "CCN1CCN(C([NH])=O)CC1 + hydrogen atom ([H])", "bond_dissociation_enthalpy_ev": 4.605}
{"bond": "C-H", "radicals_formed": "[CH2]CN1CCN(C(N)=O)CC1 + hydrogen atom ([H])", "bond_dissociation_enthalpy_ev": 4.381}
{"bond": "C-H", "radicals_formed": "CCN1C[CH]N(C(N)=O)CC1 + hydrogen atom ([H])", "bond_dissociation_enthalpy_ev": 4.183}
{"bond": "C-N", "radicals_formed": "CCN1CCN([C]=O)CC1 + amino radical ([NH2])", "bond_dissociation_enthalpy_ev": 4.085}
{"bond": "C-H", "radicals_formed": "CCN1[CH]CN(C(N)=O)CC1 + hydrogen atom ([H])", "bond_dissociation_enthalpy_ev": 4.014}
{"bond": "C-H", "radicals_formed": "C[CH]N1CCN(C(N)=O)CC1 + hydrogen atom ([H])", "bond_dissociation_enthalpy_ev": 4.010}
{"bond": "C-N", "radicals_formed": "CCN1CC[N]CC1 + N[C]=O", "bond_dissociation_enthalpy_ev": 3.870}
{"bond": "C-C", "radicals_formed": "methyl radical ([CH3]) + [CH2]N1CCN(C(N)=O)CC1", "bond_dissociation_enthalpy_ev": 3.553}
{"bond": "C-N", "radicals_formed": "ethyl radical ([CH2]C) + NC(=O)N1CC[N]CC1", "bond_dissociation_enthalpy_ev": 3.468}

## CCN1CCN(C=O)CC1

{"bond": "C-H", "radicals_formed": "[CH2]CN1CCN(C=O)CC1 + hydrogen atom ([H])", "bond_dissociation_enthalpy_ev": 4.383}
{"bond": "C-N", "radicals_formed": "CCN1CC[N]CC1 + formyl radical ([CH]=O)", "bond_dissociation_enthalpy_ev": 4.114}
{"bond": "C-H", "radicals_formed": "CCN1CCN([C]=O)CC1 + hydrogen atom ([H])", "bond_dissociation_enthalpy_ev": 4.087}
{"bond": "C-H", "radicals_formed": "CCN1C[CH]N(C=O)CC1 + hydrogen atom ([H])", "bond_dissociation_enthalpy_ev": 4.087}
{"bond": "C-H", "radicals_formed": "CCN1[CH]CN(C=O)CC1 + hydrogen atom ([H])", "bond_dissociation_enthalpy_ev": 4.038}
{"bond": "C-H", "radicals_formed": "C[CH]N1CCN(C=O)CC1 + hydrogen atom ([H])", "bond_dissociation_enthalpy_ev": 4.020}
{"bond": "C-C", "radicals_formed": "methyl radical ([CH3]) + [CH2]N1CCN(C=O)CC1", "bond_dissociation_enthalpy_ev": 3.565}
{"bond": "C-N", "radicals_formed": "ethyl radical ([CH2]C) + O=CN1CC[N]CC1", "bond_dissociation_enthalpy_ev": 3.515}

## CCN1CCN(CO)CC1

{"bond": "O-H", "radicals_formed": "CCN1CCN(C[O])CC1 + hydrogen atom ([H])", "bond_dissociation_enthalpy_ev": 4.556}
{"bond": "C-H", "radicals_formed": "[CH2]CN1CCN(CO)CC1 + hydrogen atom ([H])", "bond_dissociation_enthalpy_ev": 4.382}
{"bond": "C-H", "radicals_formed": "CCN1CCN([CH]O)CC1 + hydrogen atom ([H])", "bond_dissociation_enthalpy_ev": 4.081}
{"bond": "C-H", "radicals_formed": "CCN1C[CH]N(CO)CC1 + hydrogen atom ([H])", "bond_dissociation_enthalpy_ev": 4.048}
{"bond": "C-H", "radicals_formed": "CCN1[CH]CN(CO)CC1 + hydrogen atom ([H])", "bond_dissociation_enthalpy_ev": 4.036}
{"bond": "C-H", "radicals_formed": "C[CH]N1CCN(CO)CC1 + hydrogen atom ([H])", "bond_dissociation_enthalpy_ev": 4.005}
{"bond": "C-O", "radicals_formed": "[CH2]N1CCN(CC)CC1 + hydroxyl radical ([OH])", "bond_dissociation_enthalpy_ev": 3.929}
{"bond": "C-N", "radicals_formed": "CCN1CC[N]CC1 + [CH2]O", "bond_dissociation_enthalpy_ev": 3.585}
{"bond": "C-C", "radicals_formed": "methyl radical ([CH3]) + [CH2]N1CCN(CO)CC1", "bond_dissociation_enthalpy_ev": 3.546}
{"bond": "C-N", "radicals_formed": "ethyl radical ([CH2]C) + OCN1CC[N]CC1", "bond_dissociation_enthalpy_ev": 3.509}

## CCN1CCN(Cc2ccccc2)CC1

{"bond": "C-H", "radicals_formed": "CCN1CCN(Cc2cc[c]cc2)CC1 + hydrogen atom ([H])", "bond_dissociation_enthalpy_ev": 4.888}
{"bond": "C-H", "radicals_formed": "CCN1CCN(Cc2[c]cccc2)CC1 + hydrogen atom ([H])", "bond_dissociation_enthalpy_ev": 4.883}
{"bond": "C-H", "radicals_formed": "CCN1CCN(Cc2c[c]ccc2)CC1 + hydrogen atom ([H])", "bond_dissociation_enthalpy_ev": 4.872}
{"bond": "C-H", "radicals_formed": "[CH2]CN1CCN(Cc2ccccc2)CC1 + hydrogen atom ([H])", "bond_dissociation_enthalpy_ev": 4.382}
{"bond": "C-C", "radicals_formed": "[CH2]N1CCN(CC)CC1 + phenyl radical ([c]1ccccc1)", "bond_dissociation_enthalpy_ev": 4.148}
{"bond": "C-H", "radicals_formed": "CCN1C[CH]N(Cc2ccccc2)CC1 + hydrogen atom ([H])", "bond_dissociation_enthalpy_ev": 4.049}
{"bond": "C-H", "radicals_formed": "CCN1[CH]CN(Cc2ccccc2)CC1 + hydrogen atom ([H])", "bond_dissociation_enthalpy_ev": 4.034}
{"bond": "C-H", "radicals_formed": "C[CH]N1CCN(Cc2ccccc2)CC1 + hydrogen atom ([H])", "bond_dissociation_enthalpy_ev": 4.003}
{"bond": "C-H", "radicals_formed": "CCN1CCN([CH]c2ccccc2)CC1 + hydrogen atom ([H])", "bond_dissociation_enthalpy_ev": 3.670}
{"bond": "C-C", "radicals_formed": "methyl radical ([CH3]) + [CH2]N1CCN(Cc2ccccc2)CC1", "bond_dissociation_enthalpy_ev": 3.545}
{"bond": "C-N", "radicals_formed": "ethyl radical ([CH2]C) + c1ccc(CN2CC[N]CC2)cc1", "bond_dissociation_enthalpy_ev": 3.505}
{"bond": "C-N", "radicals_formed": "CCN1CC[N]CC1 + benzyl radical ([CH2]c1ccccc1)", "bond_dissociation_enthalpy_ev": 3.038}

## CCN1CCN(N)CC1

{"bond": "C-H", "radicals_formed": "[CH2]CN1CCN(N)CC1 + hydrogen atom ([H])", "bond_dissociation_enthalpy_ev": 4.382}
{"bond": "C-H", "radicals_formed": "CCN1C[CH]N(N)CC1 + hydrogen atom ([H])", "bond_dissociation_enthalpy_ev": 4.070}
{"bond": "C-H", "radicals_formed": "CCN1[CH]CN(N)CC1 + hydrogen atom ([H])", "bond_dissociation_enthalpy_ev": 4.028}
{"bond": "C-H", "radicals_formed": "C[CH]N1CCN(N)CC1 + hydrogen atom ([H])", "bond_dissociation_enthalpy_ev": 4.006}
{"bond": "C-C", "radicals_formed": "methyl radical ([CH3]) + [CH2]N1CCN(N)CC1", "bond_dissociation_enthalpy_ev": 3.548}
{"bond": "N-H", "radicals_formed": "CCN1CCN([NH])CC1 + hydrogen atom ([H])", "bond_dissociation_enthalpy_ev": 3.541}
{"bond": "C-N", "radicals_formed": "ethyl radical ([CH2]C) + NN1CC[N]CC1", "bond_dissociation_enthalpy_ev": 3.505}
{"bond": "N-N", "radicals_formed": "CCN1CC[N]CC1 + amino radical ([NH2])", "bond_dissociation_enthalpy_ev": 2.791}